Vibrations, calculated (gas phase, harmonic):

CC(=O)Oc1ccc(-c2ccccc2)s1, C12H10O2S

Frequencies (harmonic, cm-1): 11, 39, 54, 74, 81, 105, 173, 217, 244, 309, 336, 377, 409, 416, 489, 544, 560, 579, 592, 626, 638, 698, 704, 744, 768, 802, 821, 854, 893, 900, 927, 972, 987, 1004, 1017, 1030, 1050, 1070, 1071, 1102, 1173, 1202, 1203, 1238, 1248, 1288, 1312, 1355, 1370, 1410, 1480, 1481, 1487, 1510, 1539, 1596, 1625, 1652, 1823, 3068, 3143, 3175, 3182, 3185, 3192, 3199, 3210, 3214, 3285
Zero-point energy: 497.2 kJ/mol
Entropy at 298.15 K (vibrations below 60 cm^-1 counted as 60): 491.6 J/(mol K)
Rotational constants (GHz): 2.190, 0.228, 0.209

CO/C=C/C=C/C=C/O, C7H10O2

Frequencies (harmonic, cm-1): 61, 73, 108, 168, 192, 235, 267, 285, 337, 368, 410, 449, 462, 584, 656, 812, 836, 867, 923, 950, 980, 1000, 1111, 1163, 1168, 1184, 1194, 1229, 1249, 1284, 1326, 1329, 1339, 1367, 1415, 1477, 1503, 1516, 1650, 1695, 1707, 3022, 3090, 3136, 3137, 3145, 3161, 3190, 3195, 3207, 3825
Zero-point energy: 412.9 kJ/mol
Entropy at 298.15 K (vibrations below 60 cm^-1 counted as 60): 412.6 J/(mol K)
Rotational constants (GHz): 10.125, 0.414, 0.399

CO/C=C/C=C/C=C\O, C7H10O2

Frequencies (harmonic, cm-1): 55, 75, 87, 167, 195, 224, 257, 272, 333, 400, 421, 434, 538, 639, 712, 773, 819, 859, 926, 944, 979, 989, 1018, 1144, 1175, 1184, 1193, 1229, 1250, 1282, 1328, 1332, 1362, 1370, 1446, 1478, 1503, 1516, 1644, 1692, 1699, 3024, 3093, 3117, 3140, 3164, 3186, 3188, 3196, 3229, 3837
Zero-point energy: 413.4 kJ/mol
Entropy at 298.15 K (vibrations below 60 cm^-1 counted as 60): 414.7 J/(mol K)
Rotational constants (GHz): 6.149, 0.470, 0.438

CO/C=C/C=C\C=C\O, C7H10O2

Frequencies (harmonic, cm-1): 67, 74, 108, 158, 194, 224, 270, 310, 329, 338, 438, 516, 520, 613, 664, 771, 834, 838, 932, 956, 984, 990, 1055, 1131, 1169, 1184, 1201, 1234, 1253, 1273, 1307, 1345, 1362, 1381, 1462, 1479, 1503, 1516, 1635, 1689, 1707, 3020, 3088, 3149, 3154, 3162, 3171, 3196, 3207, 3208, 3822
Zero-point energy: 413.9 kJ/mol
Entropy at 298.15 K (vibrations below 60 cm^-1 counted as 60): 413.0 J/(mol K)
Rotational constants (GHz): 3.735, 0.551, 0.482

N#CNC(=O)[C@H]1[C@@H](O)[C@@H]1Sc1nsc(OC(F)(F)F)c1Cl, C9H5ClF3N3O3S2

Frequencies (harmonic, cm-1): 12, 19, 31, 44, 50, 55, 78, 103, 126, 129, 139, 175, 202, 222, 235, 252, 292, 319, 326, 365, 385, 418, 449, 460, 485, 490, 494, 514, 543, 563, 567, 587, 628, 652, 672, 685, 739, 748, 799, 822, 851, 861, 904, 933, 954, 983, 1023, 1057, 1113, 1122, 1138, 1220, 1226, 1236, 1237, 1245, 1271, 1319, 1352, 1378, 1417, 1434, 1446, 1485, 1583, 1753, 2305, 3172, 3195, 3204, 3602, 3684
Zero-point energy: 392.2 kJ/mol
Entropy at 298.15 K (vibrations below 60 cm^-1 counted as 60): 621.6 J/(mol K)
Rotational constants (GHz): 0.446, 0.148, 0.122